Computed enthalpies of homolysis (isolated molecules, 298.15 K, from a machine-learned potential, ±0.02 eV):

CN(CC(C)(C)C)C(=O)CC(N)=O

| bond | radicals formed | enthalpy of homolysis (eV) |
| --- | --- | --- |
| N-H | CN(CC(C)(C)C)C(=O)CC([NH])=O + hydrogen atom ([H]) | 4.968 |
| C-N | CN(CC(C)(C)C)C(=O)C[C]=O + amino radical ([NH2]) | 4.420 |
| C-H | [CH2]C(C)(C)CN(C)C(=O)CC(N)=O + hydrogen atom ([H]) | 4.416 |
| C-H | CN([CH]C(C)(C)C)C(=O)CC(N)=O + hydrogen atom ([H]) | 4.261 |
| C-H | CN(CC(C)(C)C)C(=O)[CH]C(N)=O + hydrogen atom ([H]) | 4.031 |
| C-H | [CH2]N(CC(C)(C)C)C(=O)CC(N)=O + hydrogen atom ([H]) | 4.027 |
| C-N | C[N]CC(C)(C)C + NC(=O)C[C]=O | 4.006 |
| C-N | C[N]C(=O)CC(N)=O + [CH2]C(C)(C)C | 3.979 |
| C-N | methyl radical ([CH3]) + CC(C)(C)C[N]C(=O)CC(N)=O | 3.847 |
| C-C | C[C](C)CN(C)C(=O)CC(N)=O + methyl radical ([CH3]) | 3.748 |
| C-C | [CH2]C(=O)N(C)CC(C)(C)C + N[C]=O | 3.739 |
| C-C | CN([C]=O)CC(C)(C)C + [CH2]C(N)=O | 3.656 |
| C-C | [CH2]N(C)C(=O)CC(N)=O + tert-butyl radical (C[C](C)C) | 3.457 |

CC(=O)Nc1ccc2c(CO)c[nH]c2c1

| bond | radicals formed | enthalpy of homolysis (eV) |
| --- | --- | --- |
| C-H | CC(=O)Nc1ccc2c(CO)[c][nH]c2c1 + hydrogen atom ([H]) | 5.172 |
| C-H | CC(=O)Nc1[c]c2[nH]cc(CO)c2cc1 + hydrogen atom ([H]) | 4.948 |
| C-H | CC(=O)Nc1c[c]c2c(CO)c[nH]c2c1 + hydrogen atom ([H]) | 4.938 |
| C-H | CC(=O)Nc1[c]cc2c(CO)c[nH]c2c1 + hydrogen atom ([H]) | 4.910 |
| C-N | CC([NH])=O + OCc1c[nH]c2c[c]ccc12 | 4.794 |
| C-C | CC(=O)Nc1ccc2[c]c[nH]c2c1 + [CH2]O | 4.649 |
| O-H | CC(=O)Nc1ccc2c(C[O])c[nH]c2c1 + hydrogen atom ([H]) | 4.614 |
| C-H | [CH2]C(=O)Nc1ccc2c(CO)c[nH]c2c1 + hydrogen atom ([H]) | 4.235 |
| N-H | CC(=O)[N]c1ccc2c(CO)c[nH]c2c1 + hydrogen atom ([H]) | 4.074 |
| N-H | CC(=O)Nc1ccc2c(c1)[N]C=C2CO + hydrogen atom ([H]) | 3.958 |
| C-C | methyl radical ([CH3]) + O=[C]Nc1ccc2c(CO)c[nH]c2c1 | 3.808 |
| C-H | CC(=O)Nc1ccc2c([CH]O)c[nH]c2c1 + hydrogen atom ([H]) | 3.704 |
| C-O | [CH2]c1c[nH]c2cc(NC(C)=O)ccc12 + hydroxyl radical ([OH]) | 3.537 |
| C-N | acetyl radical (C[C]=O) + [NH]c1ccc2c(CO)c[nH]c2c1 | 3.535 |

OCC(O)(O)OC(F)(F)F

| bond | radicals formed | enthalpy of homolysis (eV) |
| --- | --- | --- |
| C-F | OCC(O)(O)O[C](F)F + fluorine atom ([F]) | 5.523 |
| O-H | [O]C(O)(CO)OC(F)(F)F + hydrogen atom ([H]) | 4.907 |
| O-H | [O]CC(O)(O)OC(F)(F)F + hydrogen atom ([H]) | 4.670 |
| C-O | OC[C](O)OC(F)(F)F + hydroxyl radical ([OH]) | 4.615 |
| C-O | [O]C(O)(O)CO + F[C](F)F | 4.587 |
| C-O | OC[C](O)O + [O]C(F)(F)F | 4.530 |
| C-O | hydroxyl radical ([OH]) + [CH2]C(O)(O)OC(F)(F)F | 4.313 |
| C-H | O[CH]C(O)(O)OC(F)(F)F + hydrogen atom ([H]) | 4.299 |
| C-C | [CH2]O + O[C](O)OC(F)(F)F | 3.945 |

CC(=O)C(C)C

| bond | radicals formed | enthalpy of homolysis (eV) |
| --- | --- | --- |
| C-H | [CH2]C(C)C(C)=O + hydrogen atom ([H]) | 4.430 |
| C-H | [CH2]C(=O)C(C)C + hydrogen atom ([H]) | 4.163 |
| C-H | C[C](C)C(C)=O + hydrogen atom ([H]) | 3.813 |
| C-C | methyl radical ([CH3]) + CC(C)[C]=O | 3.631 |
| C-C | acetyl radical (C[C]=O) + isopropyl radical (C[CH]C) | 3.525 |
| C-C | C[CH]C(C)=O + methyl radical ([CH3]) | 3.463 |